# Calculated enthalpies of isomers (isolated molecules, 298.15 K)

## C13H12O3 (±0.3 kcal/mol)

| isomer | enthalpy above the lowest of these (kcal/mol) |
| --- | --- |
| O=C(O)[C@@H]1C=C[C@@H](Oc2ccccc2)C=C1 | 0.0 |
| O=C(O)[C@@H]1C=C[C@H](Oc2ccccc2)C=C1 | 0.1 |

## C3H10N2O2Si (±0.4 kcal/mol)

| isomer | enthalpy above the lowest of these (kcal/mol) |
| --- | --- |
| NCN[C@H]([SiH3])C(=O)O | 19.1 |
| NC[C@H]([SiH3])C[N+](=O)[O-] | 86.2 |
| NC(=O)[C@](N)(O)C[SiH3] | 3.1 |
| CN(C)C[SiH2][N+](=O)[O-] | 84.8 |
| NC[C@H](N[SiH3])C(=O)O | 0.0 |
| COCNC(=O)N[SiH3] | 1.7 |

## C6H7ClN2 (±0.4 kcal/mol)

| isomer | enthalpy above the lowest of these (kcal/mol) |
| --- | --- |
| CCc1cnc(Cl)cn1 | 6.1 |
| CCc1cnc(Cl)nc1 | 4.0 |
| CCc1ccc(Cl)nn1 | 24.6 |
| NNc1ccc(Cl)cc1 | 22.8 |
| CCc1nccc(Cl)n1 | 0.0 |
| CCc1ncc(Cl)cn1 | 3.5 |

## C7H12O6 (±0.2 kcal/mol)

| isomer | enthalpy above the lowest of these (kcal/mol) |
| --- | --- |
| CC(=O)OC[C@H](O)[C@H](O)OC(C)=O | 0.6 |
| CC(=O)OC[C@H](O)[C@@H](O)OC(C)=O | 0.0 |

## C17H29NO (±0.3 kcal/mol)

| isomer | enthalpy above the lowest of these (kcal/mol) |
| --- | --- |
| C1CC[C@H]2CCC[C@@]2(OC[C@H]2CC[C@H]3N[C@H]3C2)CC1 | 2.2 |
| C1CC[C@H]2CCC[C@]2(OC[C@@H]2CC[C@@H]3N[C@@H]3C2)CC1 | 0.0 |
| C1CC[C@H]2CCC[C@@]2(OC[C@H]2CC[C@H]3N[C@@H]3C2)CC1 | 39.3 |
| C1CC[C@H]2CCC[C@]2(OC[C@H]2CC[C@H]3N[C@@H]3C2)CC1 | 37.3 |

## C6H9FO2S (±0.2 kcal/mol)

| isomer | enthalpy above the lowest of these (kcal/mol) |
| --- | --- |
| C[S@](=O)/C=C/C(=O)CCF | 0.0 |
| C[S@](=O)/C=C\C(=O)CCF | 2.4 |

## C10H14S (±0.2 kcal/mol)

| isomer | enthalpy above the lowest of these (kcal/mol) |
| --- | --- |
| CC(C)(C)/C=C\c1cccs1 | 6.3 |
| CC(C)(C)/C=C/c1cccs1 | 0.0 |

## C13H21ClN2O4S (±0.3 kcal/mol)

| isomer | enthalpy above the lowest of these (kcal/mol) |
| --- | --- |
| COCC(=O)[C@]12CCC[C@@H]([N+](=O)[O-])[C@]1(Cl)[C@@](N)(SC)CC2 | 0.0 |
| COCC(=O)[C@]12CCC[C@H]([N+](=O)[O-])[C@@]1(Cl)[C@](N)(SC)CC2 | 2.9 |
| COCC(=O)[C@]12CCC[C@H]([N+](=O)[O-])[C@@]1(Cl)[C@@](N)(SC)CC2 | 1.8 |
| COCC(=O)[C@]12CCC[C@H]([N+](=O)[O-])[C@]1(Cl)[C@@](N)(SC)CC2 | 5.4 |